## Electron affinities of radicals, computed (gas phase, 298.15 K, machine-learned potential, ±0.7 kcal/mol)

radical: anion; electron affinity (kcal/mol)
- [CH2]C(=O)Nc1cc(Cc2ccccc2)oc1SC: [CH2-]C(=O)Nc1cc(Cc2ccccc2)oc1SC; 45.3
- CSc1oc(Cc2ccccc2)cc1[N]C(C)=O: CSc1oc(Cc2ccccc2)cc1[N-]C(C)=O; 57.5
- [CH2]C(=O)Oc1cc(C=O)oc1SC: [CH2-]C(=O)Oc1cc(C=O)oc1SC; 60.0